Bonds broken and formed, computed (gas phase, 298.15 K, bond dissociation enthalpies in kJ/mol, ±2 kJ/mol)

CC(=O)c1ncon1 + water (O) → Oc1ncon1 + acetaldehyde (CC=O)
Broken: C-C in CC(=O)c1ncon1 421.6, O-H in water (O) 496.4
Formed: C-O in Oc1ncon1 503.9, C-H in acetaldehyde (CC=O) 372.9
ΔH = 918.0 - 876.8 = 41.2 kJ/mol